Computed reaction enthalpies from bond strengths (isolated molecules, 298.15 K, bond dissociation enthalpies in kcal/mol, from a machine-learned potential, ±0.5 kcal/mol):

FC(F)(F)c1cnn[nH]1 + hydrogen chloride, Cl -> FC(F)(Cl)c1cnn[nH]1 + hydrogen fluoride, F: ΔH 7.4 kcal/mol
  broken: C-F in FC(F)(F)c1cnn[nH]1 119.3, Cl-H in hydrogen chloride, Cl 103.0
  formed: C-Cl in FC(F)(Cl)c1cnn[nH]1 78.6, F-H in hydrogen fluoride, F 136.3